Computed molecules in contact (gas phase, best geometry found, against the relaxed molecules far apart, ±0.4 kJ/mol):

pair                                 binding energy (kJ/mol)  closest contact
CCC(=N)OC with Br                    36.4                     N···H 1.71 Å
CCCl with c1ccsc1                    15.0                     H···C 2.77 Å
C[C@@H](CN)N=O with CNC              20.5                     H···N 2.18 Å
c1cnc[nH]1 with OO                   43.9                     N···H 1.83 Å
NC(N)=[NH2+] with c1ccoc1            55.8                     H···O 2.03 Å
ClC(Cl)Cl with O=c1cc[nH]c(=O)[nH]1  30.4                     H···O 2.13 Å
CC=O with CF                         15.0                     O···H 2.48 Å
OCCP with O=c1cc[nH]c(=O)[nH]1       44.3                     H···O 1.83 Å
C1COCO1 with NC=O                    30.9                     O···H 1.93 Å
CC(=S)OC[SiH3] with CC#N             4.0                      H···N 2.51 Å
ClC(Cl)C1CC1 with CC(N)=O            33.5                     H···O 2.20 Å
N/C=C/CCO with Cl                    23.9                     O···H 1.78 Å